Conformers of C=CC/C=C\C(=C)C(=C)C, calculated (gas phase, atoms numbered as in the SMILES, hydrogens last, from a machine-learned potential, ±0.4 kJ/mol):

| conformer | shape | relative energy (kJ/mol) |
| --- | --- | --- |
| 1 | C1-C2-C3-C4 10°; C2-C3-C4-C5 -108°; C4-C5-C6-C7 54°; C5-C6-C8-C9 10° | 0.00 |
| 2 | C1-C2-C3-C4 -116°; C2-C3-C4-C5 -125°; C4-C5-C6-C7 -57°; C5-C6-C8-C9 -9° | 2.79 |
| 3 | C1-C2-C3-C4 -11°; C2-C3-C4-C5 106°; C4-C5-C6-C7 -45°; C5-C6-C8-C9 133° | 9.26 |